Conformers, calculated (gas phase, atoms numbered as in the SMILES, hydrogens last, ±0.1 kcal/mol)

**O=[N+]([O-])COC[C@@H]1CO1**

conformer	shape	ΔE (kcal/mol)
1	O1-N2-C4-O5 7°; N2-C4-O5-C6 -81°; C4-O5-C6-C7 -74°; O5-C6-C7-C8 150°	0.00
2	O1-N2-C4-O5 179°; N2-C4-O5-C6 -77°; C4-O5-C6-C7 -167°; O5-C6-C7-C8 154°	1.12
3	O1-N2-C4-O5 180°; N2-C4-O5-C6 -78°; C4-O5-C6-C7 -176°; O5-C6-C7-C8 -95°	1.30
4	O1-N2-C4-O5 177°; N2-C4-O5-C6 77°; C4-O5-C6-C7 152°; O5-C6-C7-C8 15°	1.33
5	O1-N2-C4-O5 -2°; N2-C4-O5-C6 77°; C4-O5-C6-C7 163°; O5-C6-C7-C8 152°	1.92

**OC/C(O)=C/c1cccs1**

conformer	shape	ΔE (kcal/mol)
1	H11-O1-C2-C3 -70°; O1-C2-C3-O4 -43°; C2-C3-O4-H14 16°; C3-C5-C6-C7 -2°; hydrogen bond O4-H···O1 2.16 Å	0.00
2	H11-O1-C2-C3 -52°; O1-C2-C3-O4 57°; C2-C3-O4-H14 -171°; C3-C5-C6-C7 38°	0.98
3	H11-O1-C2-C3 -54°; O1-C2-C3-O4 58°; C2-C3-O4-H14 176°; C3-C5-C6-C7 -43°	1.09
4	H11-O1-C2-C3 67°; O1-C2-C3-O4 -173°; C2-C3-O4-H14 -171°; C3-C5-C6-C7 39°	1.36

**OC/C(O)=C\c1cccs1**

conformer	shape	ΔE (kcal/mol)
1	H11-O1-C2-C3 -77°; O1-C2-C3-O4 -34°; C2-C3-O4-H14 14°; C3-C5-C6-C7 38°; hydrogen bond O4-H···O1 2.05 Å	0.00
2	H11-O1-C2-C3 79°; O1-C2-C3-O4 30°; C2-C3-O4-H14 -12°; C3-C5-C6-C7 164°; hydrogen bond O4-H···O1 2.01 Å	0.28
3	H11-O1-C2-C3 -165°; O1-C2-C3-O4 33°; C2-C3-O4-H14 -18°; C3-C5-C6-C7 -37°; hydrogen bond O4-H···O1 1.98 Å	0.77
4	H11-O1-C2-C3 -60°; O1-C2-C3-O4 81°; C2-C3-O4-H14 -174°; C3-C5-C6-C7 38°	1.40

**CC(=O)/C=C/[S@@](C)=O**

conformer	shape	ΔE (kcal/mol)
1	C1-C2-C4-C5 178°; C4-C5-S6-C7 -120°	0.00
2	C1-C2-C4-C5 3°; C4-C5-S6-C7 -118°	0.99
3	C1-C2-C4-C5 -5°; C4-C5-S6-C7 113°	2.50